# Reaction enthalpies from bond strengths (calculated, gas phase, 298.15 K, bond dissociation enthalpies in kJ/mol, ±2 kJ/mol)

CC(=O)Oc1nc(N)co1 + O (water) -> CO (methanol) + Nc1coc(OC=O)n1: ΔH 95.1 kJ/mol
  broken: C-C in CC(=O)Oc1nc(N)co1 397.2, O-H in O (water) 496.4
  formed: C-O in CO (methanol) 384.1, C-H in Nc1coc(OC=O)n1 414.4

CC(=O)Oc1ncco1 + CCl (chloromethane) -> CC(=O)Oc1nc(C)co1 + Cl (hydrogen chloride): ΔH -51.6 kJ/mol
  broken: C-H in CC(=O)Oc1ncco1 499.6, C-Cl in CCl (chloromethane) 349.7
  formed: C-C in CC(=O)Oc1nc(C)co1 469.8, H-Cl in Cl (hydrogen chloride) 431.1